Deprotonation enthalpies (calculated, gas phase, 298.15 K, from a machine-learned potential, ±2 kJ/mol):

Sc1ccn[nH]1:

ion formed: atom, deprotonation enthalpy (kJ/mol)
- [S-]c1ccn[nH]1: S, 1390
- Sc1ccn[n-]1: N, 1452

[SiH3]c1cc(-c2ccncc2)[nH]n1:

- [SiH3]c1cc(-c2ccncc2)[n-]n1: N, 1397

c1cc(-c2cc[nH]n2)ccn1:

- c1cc(-c2cc[n-]n2)ccn1: N, 1427

c1cc(C2CC2)n[nH]1:

- c1cc(C2CC2)n[n-]1: N, 1480

c1cc(C2CCC2)[nH]n1:

- c1cc(C2CCC2)[n-]n1: N, 1476